Computed geometry and vibrations (isolated molecules, Å, at the energy minimum)

**CCO[C@@H]1CC[C@@H]2CCCCC[C@H]2C1, C13H24O**

Harmonic vibrations (cm^-1): 29, 42, 68, 102, 155, 157, 214, 248, 254, 261, 271, 325, 339, 349, 375, 443, 452, 472, 511, 524, 539, 702, 743, 757, 815, 824, 852, 857, 876, 891, 921, 953, 969, 976, 978, 1018, 1028, 1047, 1074, 1090, 1098, 1112, 1127, 1133, 1139, 1153, 1163, 1187, 1189, 1203, 1224, 1237, 1249, 1266, 1297, 1304, 1309, 1313, 1327, 1348, 1360, 1365, 1374, 1380, 1382, 1390, 1394, 1395, 1400, 1405, 1408, 1415, 1442, 1477, 1485, 1489, 1492, 1492, 1492, 1500, 1507, 1508, 1513, 1534, 2959, 2980, 2986, 2998, 3009, 3013, 3017, 3022, 3024, 3024, 3030, 3031, 3033, 3049, 3052, 3054, 3058, 3068, 3070, 3075, 3079, 3090, 3129, 3135
Zero-point energy: 9.637 eV
Entropy at 298.15 K (vibrations below 60 cm^-1 counted as 60): 489.3 J/(mol K)
Rotational constants (GHz): 1.168, 0.398, 0.349

38
CCO[C@@H]1CC[C@@H]2CCCCC[C@H]2C1 C13H24O
C 3.092 1.373 -2.881
C 2.813 0.074 -2.163
O 1.415 -0.122 -2.150
C 1.005 -1.333 -1.526
C -0.419 -1.596 -1.981
C -1.380 -0.559 -1.416
C -1.316 -0.492 0.110
C -2.382 0.462 0.650
C -2.656 0.303 2.147
C -1.769 1.142 3.068
C -0.305 1.253 2.639
C 0.310 -0.023 2.060
C 0.117 -0.172 0.549
C 1.069 -1.234 -0.005
H 2.680 1.344 -3.887
H 4.165 1.549 -2.947
H 2.636 2.204 -2.347
H 3.296 -0.767 -2.675
H 3.211 0.113 -1.144
H 1.661 -2.143 -1.870
H -0.448 -1.603 -3.070
H -0.712 -2.591 -1.635
H -1.137 0.424 -1.829
H -2.400 -0.794 -1.728
H -1.557 -1.493 0.496
H -3.306 0.258 0.102
H -2.112 1.497 0.414
H -3.698 0.554 2.357
H -2.549 -0.755 2.399
H -2.181 2.150 3.144
H -1.820 0.717 4.073
H -0.202 2.044 1.892
H 0.277 1.581 3.502
H 1.386 -0.007 2.250
H -0.076 -0.908 2.577
H 0.393 0.785 0.090
H 0.808 -2.211 0.415
H 2.090 -1.022 0.317

**CCO[C@@H]1CC[C@H]2CCCCC[C@@H]2C1, C13H24O**

Harmonic vibrations (cm^-1): 44, 48, 85, 104, 110, 156, 209, 231, 251, 264, 282, 320, 329, 346, 379, 400, 468, 477, 497, 510, 573, 611, 750, 767, 805, 824, 858, 860, 890, 904, 909, 961, 970, 981, 999, 1033, 1045, 1054, 1072, 1085, 1098, 1121, 1128, 1140, 1151, 1158, 1164, 1185, 1190, 1215, 1229, 1240, 1260, 1278, 1290, 1305, 1308, 1310, 1319, 1338, 1347, 1356, 1371, 1384, 1387, 1391, 1394, 1398, 1400, 1407, 1410, 1413, 1443, 1482, 1485, 1491, 1492, 1492, 1496, 1505, 1508, 1509, 1513, 1534, 2954, 2975, 2984, 2987, 3000, 3010, 3017, 3021, 3022, 3023, 3026, 3030, 3033, 3048, 3050, 3054, 3063, 3066, 3071, 3078, 3080, 3086, 3126, 3134
Zero-point energy: 9.636 eV
Entropy at 298.15 K (vibrations below 60 cm^-1 counted as 60): 492.0 J/(mol K)
Rotational constants (GHz): 1.660, 0.314, 0.277

38
CCO[C@@H]1CC[C@H]2CCCCC[C@@H]2C1 C13H24O
C -1.289 5.228 0.361
C -1.526 3.777 0.705
O -0.533 3.008 0.058
C -0.642 1.614 0.297
C -0.112 1.214 1.664
C -0.167 -0.300 1.815
C 0.615 -1.039 0.728
C 0.532 -2.538 1.021
C 1.150 -3.507 0.016
C 0.340 -3.615 -1.275
C 0.669 -2.554 -2.327
C 1.045 -1.179 -1.781
C 0.148 -0.612 -0.673
C 0.148 0.915 -0.788
H -2.050 5.857 0.820
H -0.311 5.545 0.719
H -1.322 5.369 -0.717
H -2.518 3.455 0.367
H -1.483 3.633 1.790
H -1.700 1.321 0.222
H 0.920 1.566 1.742
H -0.683 1.693 2.460
H 0.210 -0.594 2.796
H -1.212 -0.628 1.774
H 1.668 -0.734 0.806
H 0.991 -2.699 2.001
H -0.524 -2.807 1.136
H 1.191 -4.490 0.489
H 2.185 -3.229 -0.202
H 0.485 -4.600 -1.724
H -0.719 -3.558 -1.012
H 1.499 -2.906 -2.944
H -0.185 -2.450 -3.001
H 2.072 -1.196 -1.405
H 1.051 -0.480 -2.620
H -0.880 -0.969 -0.819
H 1.181 1.278 -0.738
H -0.244 1.211 -1.762

**CCO[C@@H]1CC[C@H]2CCCCC[C@H]2C1, C13H24O**

Harmonic vibrations (cm^-1): 42, 51, 90, 97, 144, 164, 231, 242, 249, 274, 286, 311, 353, 370, 374, 405, 472, 483, 497, 530, 574, 654, 743, 802, 818, 824, 844, 847, 871, 902, 924, 940, 966, 975, 977, 1011, 1039, 1061, 1069, 1079, 1090, 1104, 1125, 1136, 1138, 1160, 1166, 1186, 1193, 1217, 1233, 1246, 1248, 1281, 1288, 1306, 1310, 1312, 1329, 1341, 1346, 1357, 1377, 1378, 1387, 1393, 1396, 1398, 1400, 1406, 1412, 1420, 1445, 1484, 1487, 1491, 1492, 1492, 1494, 1501, 1505, 1509, 1510, 1534, 2959, 2985, 2993, 3007, 3011, 3013, 3013, 3016, 3021, 3023, 3025, 3030, 3033, 3048, 3057, 3058, 3061, 3063, 3069, 3071, 3080, 3085, 3128, 3134
Zero-point energy: 9.646 eV
Entropy at 298.15 K (vibrations below 60 cm^-1 counted as 60): 486.5 J/(mol K)
Rotational constants (GHz): 1.659, 0.325, 0.294

38
CCO[C@@H]1CC[C@H]2CCCCC[C@H]2C1 C13H24O
C -3.258 -2.638 3.261
C -2.896 -1.788 2.067
O -1.487 -1.705 2.000
C -1.013 -0.918 0.919
C -1.086 -1.651 -0.412
C -0.489 -0.786 -1.515
C 0.950 -0.354 -1.224
C 1.464 0.492 -2.396
C 2.616 1.457 -2.108
C 2.148 2.803 -1.552
C 1.632 2.791 -0.117
C 0.539 1.764 0.175
C 1.068 0.321 0.151
C 0.428 -0.563 1.225
H -2.845 -3.639 3.148
H -4.340 -2.716 3.358
H -2.855 -2.201 4.173
H -3.318 -0.780 2.165
H -3.302 -2.229 1.152
H -1.615 0.001 0.859
H -0.524 -2.584 -0.312
H -2.116 -1.913 -0.659
H -1.106 0.110 -1.640
H -0.520 -1.312 -2.471
H 1.559 -1.264 -1.168
H 1.752 -0.193 -3.197
H 0.632 1.080 -2.797
H 3.347 0.999 -1.436
H 3.144 1.649 -3.045
H 1.358 3.179 -2.211
H 2.968 3.522 -1.616
H 1.261 3.790 0.123
H 2.468 2.602 0.563
H 0.127 1.973 1.165
H -0.286 1.893 -0.531
H 2.132 0.377 0.397
H 0.983 -1.501 1.310
H 0.479 -0.070 2.198

**CCO[C@@H]1CC[C@@H]2CCN[C@@]2(Nc2cncnc2)NC1, C14H23N5O**

Harmonic vibrations (cm^-1): 28, 48, 62, 76, 90, 111, 130, 148, 165, 186, 227, 239, 256, 277, 296, 315, 334, 361, 404, 420, 423, 458, 474, 506, 519, 532, 603, 620, 630, 653, 674, 717, 735, 741, 778, 806, 826, 832, 858, 874, 879, 905, 910, 940, 961, 965, 972, 978, 988, 1019, 1050, 1054, 1072, 1100, 1110, 1121, 1134, 1137, 1148, 1154, 1175, 1187, 1190, 1202, 1212, 1223, 1232, 1250, 1256, 1270, 1297, 1307, 1321, 1327, 1340, 1346, 1358, 1374, 1377, 1389, 1391, 1405, 1408, 1416, 1439, 1442, 1457, 1461, 1484, 1491, 1492, 1494, 1497, 1502, 1508, 1533, 1534, 1552, 1611, 1625, 2981, 2996, 3026, 3029, 3031, 3034, 3036, 3041, 3046, 3064, 3072, 3079, 3086, 3094, 3114, 3124, 3135, 3148, 3195, 3204, 3526, 3560, 3572
Zero-point energy: 10.266 eV
Entropy at 298.15 K (vibrations below 60 cm^-1 counted as 60): 567.4 J/(mol K)
Rotational constants (GHz): 0.420, 0.332, 0.236

43
CCO[C@@H]1CC[C@@H]2CCN[C@@]2(Nc2cncnc2)NC1 C14H23N5O
C 2.123 -2.730 -1.783
C 1.378 -2.912 -0.483
O 1.120 -1.626 0.052
C 0.513 -1.645 1.345
C -0.930 -2.150 1.279
C -1.760 -1.544 0.146
C -2.164 -0.106 0.399
C -3.009 0.566 -0.682
C -2.762 2.074 -0.463
N -1.834 2.130 0.676
C -1.038 0.919 0.632
N -0.118 0.882 -0.494
C 0.980 1.733 -0.584
C 1.281 2.795 0.272
N 2.337 3.591 0.072
C 3.115 3.313 -0.966
N 2.951 2.307 -1.831
C 1.888 1.539 -1.633
N -0.328 0.770 1.887
C 0.709 -0.250 1.974
H 3.039 -2.167 -1.617
H 1.509 -2.188 -2.502
H 2.378 -3.698 -2.212
H 0.442 -3.455 -0.649
H 1.974 -3.487 0.235
H 1.093 -2.344 1.961
H -1.410 -1.949 2.241
H -0.914 -3.235 1.168
H -2.672 -2.134 0.029
H -1.222 -1.636 -0.801
H -2.727 -0.081 1.337
H -2.667 0.262 -1.671
H -4.061 0.301 -0.595
H -3.675 2.612 -0.216
H -2.335 2.519 -1.365
H -1.268 2.966 0.671
H 0.140 -0.061 -0.754
H 0.692 2.991 1.156
H 3.969 3.956 -1.126
H 1.734 0.721 -2.329
H -0.999 0.698 2.638
H 1.635 0.142 1.547
H 0.892 -0.392 3.038